Isomers (computed, isolated molecules, 298.15 K, ±0.3 kcal/mol)

C16H24BFO6

isomer,relative enthalpy (kcal/mol)
C[C@@H]1C[C@@H]2CCCO[C@@H]2[C@@H]1C[C@@]1(C(=O)O)[C@H](F)C[C@H]1B(O)OC=O,2.7
C[C@@H]1C[C@H]2CCCO[C@@H]2[C@H]1C[C@]1(C(=O)O)[C@@H](B(O)OC=O)C[C@@H]1F,1.7
C[C@@H]1C[C@@H]2CCCO[C@@H]2[C@@H]1C[C@]1(C(=O)O)[C@@H](F)C[C@H]1B(O)OC=O,0.2
C[C@@H]1C[C@@H]2CCCO[C@@H]2[C@H]1C[C@]1(C(=O)O)[C@H](F)C[C@H]1B(O)OC=O,0.0

C11H18N4O

isomer,relative enthalpy (kcal/mol)
c1c[nH]c(O[C@@H]2CNC[C@H]3NCCC[C@H]32)n1,5.2
c1c[nH]c(O[C@@H]2CNC[C@@H]3NCCC[C@@H]32)n1,3.2
c1c[nH]c(O[C@@H]2CNC[C@H]3NCCC[C@@H]32)n1,0.7
c1c[nH]c(O[C@@H]2CNC[C@@H]3NCCC[C@H]32)n1,0.0

C12H14N2O3

isomer,relative enthalpy (kcal/mol)
NC(=O)[C@@H]1CC[C@@H](c2ccc([N+](=O)[O-])cc2)C1,1.3
NC(=O)[C@@H]1CC[C@H](c2ccc([N+](=O)[O-])cc2)C1,0.0